A relaxed molecule: calculated positions (Å); atoms in the order of the SMILES, hydrogens last

Cc1ccc([C@@H](O)/C=C\C(C)C)cc1

Double bond: C8=C9
Aromatic bonds: C2:C3, C2:C14, C3:C4, C4:C5, C5:C13, C13:C14

Angles: C1–C2–C3 121°, C1–C2–C14 121°, C3–C2–C14 118°, C2–C3–C4 121°, C3–C4–C5 121°, C4–C5–C6 119°, C4–C5–C13 119°, C6–C5–C13 122°, C5–C6–O7 108°, C5–C6–C8 110°, O7–C6–C8 110°, C6–C8–C9 127°, C8–C9–C10 128°, C9–C10–C11 110°, C9–C10–C12 110°, C11–C10–C12 110°, C5–C13–C14 120°, C2–C14–C13 121°

C6 [C@@H]: H20, O7, C8 clockwise seen from C5
C8=C9 Z: C6 and C10 on the same side

{"atoms": ["C", "C", "C", "C", "C", "C", "O", "C", "C", "C", "C", "C", "C", "C", "H", "H", "H", "H", "H", "H", "H", "H", "H", "H", "H", "H", "H", "H", "H", "H", "H", "H"],
 "positions": [[0.684, 2.594, 4.331], [0.811, 1.932, 2.988], [-0.311, 1.735, 2.18], [-0.191, 1.149, 0.927], [1.053, 0.743, 0.448], [1.137, 0.058, -0.894], [2.482, 0.144, -1.359], [0.725, -1.38, -0.775], [-0.315, -1.971, -1.373], [-1.339, -1.356, -2.28], [-2.71, -1.377, -1.605], [-1.389, -2.115, -3.605], [2.176, 0.935, 1.245], [2.05, 1.524, 2.501], [0.7, 3.68, 4.232], [-0.252, 2.322, 4.815], [1.504, 2.309, 4.988], [-1.285, 2.041, 2.538], [-1.074, 1.002, 0.318], [0.476, 0.586, -1.586], [2.558, -0.442, -2.114], [1.363, -1.968, -0.124], [-0.471, -3.028, -1.173], [-1.074, -0.319, -2.487], [-3.47, -0.95, -2.26], [-2.7, -0.814, -0.673], [-3.003, -2.403, -1.373], [-2.147, -1.695, -4.265], [-1.637, -3.164, -3.433], [-0.427, -2.079, -4.118], [3.144, 0.63, 0.877], [2.933, 1.666, 3.111]]}